# Isomers of C7H13P, computed (isolated molecules, 298.15 K, machine-learned potential, ±0.8 kJ/mol)

isomer: enthalpy above the lowest of these (kJ/mol)
C=C/C=C/CP(C)C: 0.0
C=C/C=C\CP(C)C: 4.0